Arch cut from magnesium oxide, Mg11O11, calculated

Root-mean-square spreads of the atoms along three axes (Å): as cut 5.6 × 2.6 × 0.0, relaxed 6.1 × 1.8 × 0.0

Energy released: 8.6 eV, ±2%

As cut (Å):
O (-6.23, -0.02, -0.01); Mg (-6.27, 0.00, 2.09); O (-6.25, -0.01, 4.15); Mg (-6.24, -0.02, 6.22); O (-6.22, -0.02, 8.32); O (-4.18, 0.03, 6.26); Mg (-4.15, 0.02, 8.33); Mg (-2.07, 0.01, 6.25); O (-2.05, 0.02, 8.26); O (-0.01, -0.01, 6.19); Mg (-0.01, -0.03, 8.34); Mg (2.07, 0.01, 6.22); O (2.10, 0.00, 8.32); O (4.18, -0.01, 6.24); Mg (4.17, 0.03, 8.33); Mg (6.22, -0.05, 6.27); O (6.25, -0.01, 8.32); Mg (8.30, 0.00, 0.01); O (8.36, 0.02, 2.04); Mg (8.34, -0.04, 4.18); O (8.32, -0.03, 6.25); Mg (8.33, -0.01, 8.32)

Relaxed (Å):
O (-9.65, -0.05, 2.28); Mg (-8.27, -0.04, 3.53); O (-6.94, -0.02, 4.71); Mg (-5.59, -0.01, 5.91); O (-5.42, -0.00, 7.88); O (-3.71, -0.01, 6.08); Mg (-3.54, 0.00, 8.03); Mg (-1.83, -0.01, 6.05); O (-1.69, 0.00, 8.06); O (0.01, -0.01, 5.81); Mg (0.16, 0.00, 7.81); Mg (1.88, -0.01, 5.79); O (2.02, 0.00, 7.80); O (3.72, -0.01, 5.54); Mg (3.86, 0.00, 7.55); Mg (5.58, -0.00, 5.55); O (5.73, 0.01, 7.52); Mg (12.02, 0.02, 2.47); O (10.51, 0.01, 3.42); Mg (9.08, 0.01, 4.49); O (7.45, 0.00, 5.33); Mg (7.58, 0.01, 7.29)


Castle cut from germanium, Ge62H82, heated, 1.5 ps at each temperature

| temperature (K) | bonds left from before heating | pieces | outcome |
| --- | --- | --- | --- |
| 300 | 100% | 1 | holds its shape |
| 700 | 100% | 1 | holds its shape |
| 1100 | 100% | 1 | holds its shape |
| 1600 | 100% | 1 | holds its shape |
| 2200 | 96% | 1 | holds its shape |


Dumbbell cut from diamond, C18H24, heated, 1.5 ps at each temperature

| temperature (K) | bonds left from before heating | pieces | outcome |
| --- | --- | --- | --- |
| 300 | 100% | 1 | holds its shape |
| 700 | 100% | 1 | holds its shape |
| 1100 | 100% | 1 | holds its shape |
| 1600 | 100% | 1 | holds its shape |
| 2200 | 100% | 1 | holds its shape |


Mushroom cut from silver chloride, Ag15Cl15, heated, 1.5 ps at each temperature

temperature (K),bonds left from before heating,pieces,outcome
300,98%,1,bends but holds
700,93%,1,bends but holds
1100,79%,1,rearranges
1600,56%,1,loses its order
2200,46%,1,loses its order